Calculated isomers (gas phase, 298.15 K, ±0.3 kcal/mol):

C8H12O

isomer: relative enthalpy (kcal/mol)
CCCCc1ccco1: 0.0
O=C1CCC[C@@H]1C1CC1: 6.8
C[C@H]1C=C[C@@H](CO)C=C1: 9.6
CC1=CCC[C@@H]1[C@H]1CO1: 23.4
CC(C)(C)C#CCC=O: 28.0
C#C[C@@H]1CCC[C@@H](C)O1: 30.2
C=C/C=C/[C@@H](C)OC=C: 31.9
C=CCO/C=C/C(=C)C: 33.5
C#C[C@@H]1CC[C@@H](OC)C1: 38.1
CC#CC/C=C/CCO: 40.3
C=C(C)C/C=C/[C@@H]1CO1: 41.0
C=CC[C@@H]1C=C1COC: 74.3

C17H25NOS2

C[C@@H](Oc1ccncc1S)[C@H]1CSCC[C@@H]2CCCC[C@@H]21: 0.0
C[C@@H](Oc1ccncc1S)[C@H]1CSCC[C@@H]2CCCC[C@H]21: 0.0
C[C@@H](Oc1ccncc1S)[C@@H]1CSCC[C@H]2CCCC[C@H]21: 1.2
C[C@@H](Oc1ccncc1S)[C@@H]1CSCC[C@@H]2CCCC[C@H]21: 3.2

C9H15F3O2

OCC[C@@H]1CCCC[C@H]1OC(F)(F)F: 0.0
OCC[C@@H]1CCCC[C@@H]1OC(F)(F)F: 0.6

C15H20O

Cc1ccc([C@H]2CC[C@H](C(C)=O)CC2)cc1: 0.0
Cc1ccc([C@H]2CC[C@@H](C(C)=O)CC2)cc1: 0.4

C6H8O2

C=C(C)/C=C/C(=O)O: 0.0
CC(=O)/C=C/C(C)=O: 7.4
CC(=O)O[C@@H]1C=C1C: 38.4
C#C[C@@H](C=O)CCO: 47.0

C9H12O2

C#C[C@@H]1CCC(=O)[C@@H](CO)C1: 0.0
C#C[C@@H]1CCC(=O)[C@H](CO)C1: 0.6